# Calculated electron affinities of radicals (gas phase, 298.15 K, machine-learned potential, ±0.5 kcal/mol)

radical	anion	electron affinity (kcal/mol)
C[Si](C)(C)COC=C[NH]	C[Si](C)(C)COC=C[NH-]	22.9
Cc1ccc(COC=CC([O])=O)cc1	Cc1ccc(COC=CC(=O)[O-])cc1	78.0